Tree of single atoms of Cl, Na and O, Na2Cl6O4, computed

Start (Å):
Cl (-0.04, -0.07, -0.04); Cl (0.01, 2.29, -0.04); Cl (-0.06, 4.41, 0.00); Cl (-0.01, 6.79, -0.03); Cl (-0.04, 8.96, -0.04); Cl (-0.04, 11.16, -0.01); O (-4.86, 4.86, -0.02); O (-2.26, 3.92, -0.02); O (2.34, 3.96, 0.09); O (4.78, 4.86, 0.04); Na (-3.23, 8.68, 0.10); Na (3.23, 8.95, 0.15)

Relaxed: Na2Cl2O2, 2 Cl2 and O2 (oxygen)
Energy released: 15.4 eV, ±2%

Relaxed positions (Å):
Cl (-1.78, -1.38, 0.11); Cl (-0.26, -0.10, 0.05); Cl (-1.30, 3.68, 0.40); Cl (-0.18, 5.29, -0.03); Cl (1.33, 7.73, -0.64); Cl (0.14, 11.33, 0.25); O (-2.95, 7.69, 0.36); O (-3.33, 6.54, 0.29); O (3.39, 4.21, 0.45); O (3.32, 4.64, -0.68); Na (-0.75, 8.98, 0.15); Na (2.20, 10.12, -0.52)

Heated to 2200 K, 1.5 ps at each temperature: Na2Cl2, 2 Cl2 and 2 O2

* * *

Wheel of single atoms of C, Cl and Mg, C5Cl4Mg18

Start (Å):
Mg 6.06 -0.02 -0.02
Mg 5.42 2.03 -0.07
Mg 4.49 3.76 0.00
Mg 3.02 5.20 -0.05
Mg 0.94 5.79 -0.04
Mg -0.93 5.86 0.04
Mg -3.21 5.25 -0.01
Mg -4.51 3.84 0.07
Mg -5.42 2.03 0.13
Mg -6.03 0.03 -0.06
Mg -5.54 -2.09 -0.09
Mg -4.55 -3.82 0.16
Mg -2.94 -5.32 -0.04
Mg -0.99 -5.72 -0.04
Mg 1.02 -5.82 0.02
Mg 3.13 -5.17 0.03
Mg 4.42 -3.76 0.04
Mg 5.42 -2.11 0.07
C -4.08 0.00 0.07
C -2.05 0.03 0.00
C 0.00 0.04 -0.08
C 2.05 0.07 0.02
C 4.01 -0.09 -0.00
Cl 0.04 -4.05 -0.03
Cl 0.01 -2.00 -0.04
Cl 0.05 2.01 -0.01
Cl 0.00 4.03 -0.06

Relaxed: C4Cl3Mg18 and CCl
Energy released: 6114 kJ/mol, ±2%

Heated to 2200 K, 1.5 ps at each temperature: C5Cl4Mg11 and 7 Mg

* * *

Wheel of single atoms of S and Zn, Zn11S16

Start (Å):
Zn (6.79, 0.01, -0.05); S (6.09, 2.32, -0.02); S (4.93, 4.16, 0.05); Zn (3.31, 5.78, 0.01); S (1.14, 6.41, -0.03); S (-1.06, 6.37, 0.03); Zn (-3.35, 5.86, 0.01); Zn (-5.05, 4.08, -0.07); Zn (-6.13, 2.27, -0.04); S (-6.77, -0.06, -0.09); S (-6.25, -2.12, 0.00); S (-4.97, -4.22, -0.05); S (-3.46, -5.81, -0.01); S (-1.10, -6.37, 0.08); S (1.17, -6.38, 0.03); Zn (3.31, -5.80, 0.12); Zn (5.14, -4.23, -0.04); Zn (6.10, -2.17, -0.06); S (-4.60, 0.02, 0.02); S (-2.14, -0.02, -0.06); Zn (-0.03, -0.01, 0.07); S (2.22, -0.01, 0.04); Zn (4.51, -0.07, 0.08); Zn (0.08, -4.44, 0.10); S (0.07, -2.23, 0.01); S (-0.02, 2.28, -0.09); S (-0.07, 4.40, 0.03)

Relaxed: Zn11S16
Energy released: 25.3 eV, ±2%

Heated to 2200 K, 1.5 ps at each temperature: Zn10S16 and Zn